Electron affinities of radicals, computed (isolated molecules, 298.15 K, machine-learned potential, ±0.5 kcal/mol):

radical                     anion                        electron affinity (kcal/mol)
COC(=O)[C]1CCC(=O)C(OC)C1   COC(=O)[C-]1CCC(=O)C(OC)C1   44.2
COC(=O)C1C[CH]C(=O)C(OC)C1  COC(=O)C1C[CH-]C(=O)C(OC)C1  45.3
CO[C]1CC(C(=O)OC)CCC1=O     COC(=O)C1CCC(=O)[C-](OC)C1   35.4
CO[C]1CC(C(=O)O)CCC1=O      CO[C-]1CC(C(=O)O)CCC1=O      36.0
COC1C[C](C(=O)O)CCC1=O      COC1C[C-](C(=O)O)CCC1=O      47.8
COC1CC(C([O])=O)CCC1=O      COC1CC(C(=O)[O-])CCC1=O      88.6
COC1CC(C(=O)O)C[CH]C1=O     COC1CC(C(=O)O)C[CH-]C1=O     46.6
CO[C]1CC(C(C)(C)C)CCC1=O    CO[C-]1CC(C(C)(C)C)CCC1=O    31.6
COC1CC(C(C)(C)C)C[CH]C1=O   COC1CC(C(C)(C)C)C[CH-]C1=O   41.8
CO[C]1CC(C(F)(F)F)CCC1=O    CO[C-]1CC(C(F)(F)F)CCC1=O    38.7
COC1CC(C(F)(F)F)C[CH]C1=O   COC1CC(C(F)(F)F)C[CH-]C1=O   49.2
CO[C]1CC(C)CCC1=O           CO[C-]1CC(C)CCC1=O           30.9
COC1CC(C)C[CH]C1=O          COC1CC(C)C[CH-]C1=O          41.3
CO[C]1CC(C2CC2)CCC1=O       CO[C-]1CC(C2CC2)CCC1=O       31.1
COC1CC(C2CC2)C[CH]C1=O      COC1CC(C2CC2)C[CH-]C1=O      41.7
CO[C]1CC(C=O)CCC1=O         CO[C-]1CC(C=O)CCC1=O         37.2
COC1C[C](C=O)CCC1=O         COC1C[C-](C=O)CCC1=O         48.6
COC1CC(C=O)C[CH]C1=O        COC1CC(C=O)C[CH-]C1=O        47.4
CO[C]1CC(Cl)CCC1=O          CO[C-]1CC(Cl)CCC1=O          38.5
COC1CC(Cl)C[CH]C1=O         COC1CC(Cl)C[CH-]C1=O         48.1